## Computed acidities (gas phase, 298.15 K, from a machine-learned potential, ±0.02 eV)

### CC(=O)CC1CCC([N+](=O)[O-])CC1

ion formed	atom	deprotonation enthalpy (eV)
CC(=O)CC1CC[C-]([N+](=O)[O-])CC1	C	15.373
CC(=O)[CH-]C1CCC([N+](=O)[O-])CC1	C	15.459
[CH2-]C(=O)CC1CCC([N+](=O)[O-])CC1	C	15.574

### Cc1ccc(NCOCc2cccnc2)cc1N

ion formed	atom	deprotonation enthalpy (eV)
Cc1ccc([N-]COCc2cccnc2)cc1N	N	15.482
Cc1ccc(NCOCc2cccnc2)cc1[NH-]	N	15.658

### CC(C)(C)C1CC(S)OC1=O

ion formed	atom	deprotonation enthalpy (eV)
CC(C)(C)C1CC([S-])OC1=O	S	14.623
CC(C)(C)[C-]1CC(S)OC1=O	C	15.593

### CS(=O)(=O)c1ccc2ccc(CN)nc2c1

ion formed	atom	deprotonation enthalpy (eV)
[CH2-]S(=O)(=O)c1ccc2ccc(CN)nc2c1	C	15.569
CS(=O)(=O)c1ccc2ccc(C[NH-])nc2c1	N	16.249

### C#CCc1c[nH]c(=O)nc1N

ion formed	atom	deprotonation enthalpy (eV)
C#CCc1c[nH]c(=O)nc1[NH-]	N	14.855
C#CCc1c[n-]c(=O)nc1N	N	14.876
[C-]#CCc1c[nH]c(=O)nc1N	C	15.671

### O=C(C=C(O)CF)CBr

ion formed	atom	deprotonation enthalpy (eV)
O=C(C=C([O-])CF)CBr	O	14.329